Molecules in contact, computed (isolated molecules, best geometry found, against the relaxed molecules far apart, ±0.4 kJ/mol)

pair,interaction energy (kJ/mol),closest contact
CSNC(N)=O with c1ccccc1,-23.2,H···H 2.66 Å
C/C=C/P(C)C with O=c1cccc[nH]1,-32.9,H···O 2.43 Å
CCN=C=O with O=c1cccc[nH]1,-44.4,O···H 1.97 Å

24
CSNC(N)=O and c1ccccc1, interaction energy -23.2 kJ/mol
C -1.71 0.94 0.88
S -1.70 -0.11 2.34
N -0.34 -1.06 2.11
C 0.97 -0.67 2.31
N 1.14 0.55 2.90
O 1.89 -1.37 1.95
H -0.83 1.58 0.86
H -2.61 1.55 0.95
H -1.75 0.33 -0.03
H -0.42 -1.88 1.54
H 0.36 0.95 3.40
H 2.06 0.72 3.26
C 0.78 -1.18 -1.14
C -0.29 -1.40 -1.99
C -0.83 -0.35 -2.73
C -0.30 0.93 -2.61
C 0.78 1.15 -1.76
C 1.32 0.10 -1.02
H 1.21 -1.98 -0.56
H -0.70 -2.40 -2.09
H -1.67 -0.53 -3.39
H -0.71 1.74 -3.18
H 1.20 2.14 -1.67
H 2.15 0.27 -0.35

22
CCN=C=O and O=c1cccc[nH]1, interaction energy -44.4 kJ/mol
C 1.23 -3.19 0.82
C 2.28 -2.34 0.12
N 1.91 -2.08 -1.26
C 1.14 -1.40 -1.85
O 0.43 -0.80 -2.58
H 0.30 -2.64 0.87
H 1.56 -3.41 1.83
H 1.07 -4.12 0.29
H 3.24 -2.85 0.10
H 2.39 -1.39 0.63
O 0.32 -0.03 0.55
C -0.43 0.93 0.37
C -0.95 1.80 1.41
C -1.77 2.83 1.11
C -2.16 3.11 -0.23
C -1.68 2.30 -1.21
N -0.86 1.26 -0.91
H -0.65 1.57 2.42
H -2.15 3.46 1.91
H -2.81 3.93 -0.48
H -1.92 2.42 -2.25
H -0.50 0.65 -1.64